**Bond strengths, calculated (isolated molecules, 298.15 K, ±1.9 kJ/mol)**

**NCC1CCC1[SiH3]**

{"bond": "C-C", "radicals_formed": "[CH2]N + [SiH3]C1[CH]CC1", "bond_dissociation_enthalpy_kj_per_mol": 343.3}
{"bond": "C-N", "radicals_formed": "amino radical, [NH2] + [CH2]C1CCC1[SiH3]", "bond_dissociation_enthalpy_kj_per_mol": 355.5}
{"bond": "C-Si", "radicals_formed": "NCC1[CH]CC1 + [SiH3]", "bond_dissociation_enthalpy_kj_per_mol": 357.7}
{"bond": "C-H", "radicals_formed": "N[CH]C1CCC1[SiH3] + hydrogen atom, [H]", "bond_dissociation_enthalpy_kj_per_mol": 383.6}
{"bond": "Si-H", "radicals_formed": "NCC1CCC1[SiH2] + hydrogen atom, [H]", "bond_dissociation_enthalpy_kj_per_mol": 384.9}
{"bond": "C-H", "radicals_formed": "NCC1CC[C]1[SiH3] + hydrogen atom, [H]", "bond_dissociation_enthalpy_kj_per_mol": 396.3}
{"bond": "C-H", "radicals_formed": "NC[C]1CCC1[SiH3] + hydrogen atom, [H]", "bond_dissociation_enthalpy_kj_per_mol": 408.8}
{"bond": "C-H", "radicals_formed": "NCC1C[CH]C1[SiH3] + hydrogen atom, [H]", "bond_dissociation_enthalpy_kj_per_mol": 411.6}
{"bond": "N-H", "radicals_formed": "[NH]CC1CCC1[SiH3] + hydrogen atom, [H]", "bond_dissociation_enthalpy_kj_per_mol": 418.6}
{"bond": "C-H", "radicals_formed": "NCC1[CH]CC1[SiH3] + hydrogen atom, [H]", "bond_dissociation_enthalpy_kj_per_mol": 419.0}

**O=C(O)C1CCC1CO**

{"bond": "C-C", "radicals_formed": "O=C(O)C1[CH]CC1 + [CH2]O", "bond_dissociation_enthalpy_kj_per_mol": 374.4}
{"bond": "C-H", "radicals_formed": "O=C(O)[C]1CCC1CO + hydrogen atom, [H]", "bond_dissociation_enthalpy_kj_per_mol": 382.1}
{"bond": "C-H", "radicals_formed": "O=C(O)C1CCC1[CH]O + hydrogen atom, [H]", "bond_dissociation_enthalpy_kj_per_mol": 390.1}
{"bond": "C-O", "radicals_formed": "[CH2]C1CCC1C(=O)O + hydroxyl radical, [OH]", "bond_dissociation_enthalpy_kj_per_mol": 395.5}
{"bond": "C-C", "radicals_formed": "O=[C]O + OCC1[CH]CC1", "bond_dissociation_enthalpy_kj_per_mol": 398.7}
{"bond": "C-H", "radicals_formed": "O=C(O)C1CC[C]1CO + hydrogen atom, [H]", "bond_dissociation_enthalpy_kj_per_mol": 412.8}
{"bond": "C-H", "radicals_formed": "O=C(O)C1[CH]CC1CO + hydrogen atom, [H]", "bond_dissociation_enthalpy_kj_per_mol": 421.3}
{"bond": "C-H", "radicals_formed": "O=C(O)C1C[CH]C1CO + hydrogen atom, [H]", "bond_dissociation_enthalpy_kj_per_mol": 421.5}
{"bond": "O-H", "radicals_formed": "[O]CC1CCC1C(=O)O + hydrogen atom, [H]", "bond_dissociation_enthalpy_kj_per_mol": 441.6}
{"bond": "C-O", "radicals_formed": "O=[C]C1CCC1CO + hydroxyl radical, [OH]", "bond_dissociation_enthalpy_kj_per_mol": 458.8}
{"bond": "O-H", "radicals_formed": "[O]C(=O)C1CCC1CO + hydrogen atom, [H]", "bond_dissociation_enthalpy_kj_per_mol": 460.8}

**O=C(O)C1CCC1S**

{"bond": "C-S", "radicals_formed": "O=C(O)C1[CH]CC1 + sulfanyl radical, [SH]", "bond_dissociation_enthalpy_kj_per_mol": 321.1}
{"bond": "S-H", "radicals_formed": "O=C(O)C1CCC1[S] + hydrogen atom, [H]", "bond_dissociation_enthalpy_kj_per_mol": 364.1}
{"bond": "C-C", "radicals_formed": "O=[C]O + SC1[CH]CC1", "bond_dissociation_enthalpy_kj_per_mol": 389.6}
{"bond": "C-H", "radicals_formed": "O=C(O)[C]1CCC1S + hydrogen atom, [H]", "bond_dissociation_enthalpy_kj_per_mol": 389.9}
{"bond": "C-H", "radicals_formed": "O=C(O)C1CC[C]1S + hydrogen atom, [H]", "bond_dissociation_enthalpy_kj_per_mol": 397.7}
{"bond": "C-H", "radicals_formed": "O=C(O)C1C[CH]C1S + hydrogen atom, [H]", "bond_dissociation_enthalpy_kj_per_mol": 420.0}
{"bond": "C-H", "radicals_formed": "O=C(O)C1[CH]CC1S + hydrogen atom, [H]", "bond_dissociation_enthalpy_kj_per_mol": 424.5}
{"bond": "C-O", "radicals_formed": "O=[C]C1CCC1S + hydroxyl radical, [OH]", "bond_dissociation_enthalpy_kj_per_mol": 457.5}
{"bond": "O-H", "radicals_formed": "[O]C(=O)C1CCC1S + hydrogen atom, [H]", "bond_dissociation_enthalpy_kj_per_mol": 460.7}

**formylcyclobutane, O=CC1CCC1**

{"bond": "C-C", "radicals_formed": "formyl radical, [CH]=O + [CH]1CCC1", "bond_dissociation_enthalpy_kj_per_mol": 352.0}
{"bond": "C-H", "radicals_formed": "O=[C]C1CCC1 + hydrogen atom, [H]", "bond_dissociation_enthalpy_kj_per_mol": 371.3}
{"bond": "C-H", "radicals_formed": "O=C[C]1CCC1 + hydrogen atom, [H]", "bond_dissociation_enthalpy_kj_per_mol": 374.4}
{"bond": "C-H", "radicals_formed": "O=CC1[CH]CC1 + hydrogen atom, [H]", "bond_dissociation_enthalpy_kj_per_mol": 417.8}
{"bond": "C-H", "radicals_formed": "O=CC1C[CH]C1 + hydrogen atom, [H]", "bond_dissociation_enthalpy_kj_per_mol": 418.1}

**O=CC1CCC1C(F)F**

{"bond": "C-C", "radicals_formed": "formyl radical, [CH]=O + FC(F)C1[CH]CC1", "bond_dissociation_enthalpy_kj_per_mol": 354.1}
{"bond": "C-H", "radicals_formed": "O=[C]C1CCC1C(F)F + hydrogen atom, [H]", "bond_dissociation_enthalpy_kj_per_mol": 374.3}
{"bond": "C-H", "radicals_formed": "O=C[C]1CCC1C(F)F + hydrogen atom, [H]", "bond_dissociation_enthalpy_kj_per_mol": 378.5}
{"bond": "C-C", "radicals_formed": "O=CC1[CH]CC1 + F[CH]F", "bond_dissociation_enthalpy_kj_per_mol": 404.2}
{"bond": "C-H", "radicals_formed": "O=CC1CCC1[C](F)F + hydrogen atom, [H]", "bond_dissociation_enthalpy_kj_per_mol": 422.9}
{"bond": "C-H", "radicals_formed": "O=CC1CC[C]1C(F)F + hydrogen atom, [H]", "bond_dissociation_enthalpy_kj_per_mol": 423.3}
{"bond": "C-H", "radicals_formed": "O=CC1C[CH]C1C(F)F + hydrogen atom, [H]", "bond_dissociation_enthalpy_kj_per_mol": 423.4}
{"bond": "C-H", "radicals_formed": "O=CC1[CH]CC1C(F)F + hydrogen atom, [H]", "bond_dissociation_enthalpy_kj_per_mol": 426.0}
{"bond": "C-F", "radicals_formed": "O=CC1CCC1[CH]F + fluorine atom, [F]", "bond_dissociation_enthalpy_kj_per_mol": 502.4}

**nitrocyclobutane, O=[N+]([O-])C1CCC1**

{"bond": "C-N", "radicals_formed": "O=[N+][O-] + [CH]1CCC1", "bond_dissociation_enthalpy_kj_per_mol": 268.7}
{"bond": "C-H", "radicals_formed": "O=[N+]([O-])[C]1CCC1 + hydrogen atom, [H]", "bond_dissociation_enthalpy_kj_per_mol": 401.0}
{"bond": "C-H", "radicals_formed": "O=[N+]([O-])C1C[CH]C1 + hydrogen atom, [H]", "bond_dissociation_enthalpy_kj_per_mol": 422.3}
{"bond": "C-H", "radicals_formed": "O=[N+]([O-])C1[CH]CC1 + hydrogen atom, [H]", "bond_dissociation_enthalpy_kj_per_mol": 423.3}

**O=[N+]([O-])C1CCC1CO**

{"bond": "C-N", "radicals_formed": "O=[N+][O-] + OCC1[CH]CC1", "bond_dissociation_enthalpy_kj_per_mol": 275.3}
{"bond": "C-C", "radicals_formed": "O=[N+]([O-])C1[CH]CC1 + [CH2]O", "bond_dissociation_enthalpy_kj_per_mol": 376.2}
{"bond": "C-H", "radicals_formed": "O=[N+]([O-])C1CCC1[CH]O + hydrogen atom, [H]", "bond_dissociation_enthalpy_kj_per_mol": 390.6}
{"bond": "C-O", "radicals_formed": "[CH2]C1CCC1[N+](=O)[O-] + hydroxyl radical, [OH]", "bond_dissociation_enthalpy_kj_per_mol": 396.0}
{"bond": "C-H", "radicals_formed": "O=[N+]([O-])[C]1CCC1CO + hydrogen atom, [H]", "bond_dissociation_enthalpy_kj_per_mol": 400.0}
{"bond": "C-H", "radicals_formed": "O=[N+]([O-])C1CC[C]1CO + hydrogen atom, [H]", "bond_dissociation_enthalpy_kj_per_mol": 416.8}
{"bond": "C-H", "radicals_formed": "O=[N+]([O-])C1C[CH]C1CO + hydrogen atom, [H]", "bond_dissociation_enthalpy_kj_per_mol": 425.6}
{"bond": "C-H", "radicals_formed": "O=[N+]([O-])C1[CH]CC1CO + hydrogen atom, [H]", "bond_dissociation_enthalpy_kj_per_mol": 426.6}
{"bond": "O-H", "radicals_formed": "[O]CC1CCC1[N+](=O)[O-] + hydrogen atom, [H]", "bond_dissociation_enthalpy_kj_per_mol": 441.6}

**OB(O)C1CCC1F**

{"bond": "C-H", "radicals_formed": "OB(O)[C]1CCC1F + hydrogen atom, [H]", "bond_dissociation_enthalpy_kj_per_mol": 395.4}
{"bond": "C-H", "radicals_formed": "OB(O)C1[CH]CC1F + hydrogen atom, [H]", "bond_dissociation_enthalpy_kj_per_mol": 418.3}
{"bond": "C-H", "radicals_formed": "OB(O)C1CC[C]1F + hydrogen atom, [H]", "bond_dissociation_enthalpy_kj_per_mol": 419.1}
{"bond": "C-H", "radicals_formed": "OB(O)C1C[CH]C1F + hydrogen atom, [H]", "bond_dissociation_enthalpy_kj_per_mol": 422.8}
{"bond": "C-B", "radicals_formed": "O[B]O + FC1[CH]CC1", "bond_dissociation_enthalpy_kj_per_mol": 441.4}
{"bond": "O-H", "radicals_formed": "[O]B(O)C1CCC1F + hydrogen atom, [H]", "bond_dissociation_enthalpy_kj_per_mol": 482.5}
{"bond": "C-F", "radicals_formed": "OB(O)C1[CH]CC1 + fluorine atom, [F]", "bond_dissociation_enthalpy_kj_per_mol": 494.4}
{"bond": "B-O", "radicals_formed": "hydroxyl radical, [OH] + O[B]C1CCC1F", "bond_dissociation_enthalpy_kj_per_mol": 632.6}